Enthalpies of isomers of C15H30N2, calculated (gas phase, 298.15 K, machine-learned potential, ±1.1 kJ/mol)

isomer	relative enthalpy (kJ/mol)
CC(C)[C@@]1(N(C)C2CCC2)CCC[C@H](C)[C@@H]1N	0
CC(C)[C@@]1(N(C)C2CCC2)CCC[C@@H](C)[C@@H]1N	9
CC(C)[C@@]1(N(C)C2CCC2)CCC[C@H](C)[C@H]1N	19